Ladder of single atoms of Br and K, K8Br8, computed:

Start (Å):
K 0.02 3.11 -0.12
Br 0.01 6.24 0.07
K 0.14 9.25 -0.02
Br -0.01 12.26 0.06
K -0.03 15.43 0.05
Br -0.03 18.40 -0.03
K 6.46 0.03 -0.05
Br 6.45 3.02 0.01
K 6.46 6.21 0.08
Br 6.45 9.23 0.06
K 6.49 12.32 0.07
Br 6.47 15.38 0.03
K 6.48 18.47 -0.00
Br 3.25 3.54 -0.02
K 3.44 9.72 -0.13
Br 3.30 15.66 -0.02

Relaxed: K8Br8
Energy released: 727 kJ/mol, ±2%